# Geometry, calculated (isolated molecules, Å, at the energy minimum)

7
C2H3NS
H -1.980 -1.103 0.020
N 0.080 -1.131 0.770
H 0.005 1.094 0.918
H 2.035 0.927 -0.801
C -0.990 -0.741 0.244
C 0.011 0.296 0.189
S 0.840 0.658 -1.339
SMILES: S[C@H]1C=N1

16
C6H6O4
O -1.506 0.277 1.745
H 0.355 1.427 0.040
C 1.069 -0.561 0.412
O -2.559 -0.098 -2.560
H 0.117 -0.770 -1.964
H 2.267 -1.012 2.112
C -0.326 0.163 -1.615
C 0.022 0.408 -0.161
C -1.303 0.237 0.573
C 1.622 -0.215 1.760
O 1.407 -1.532 -0.221
H 0.806 -0.035 2.458
H -0.031 0.960 -2.290
C -1.825 0.017 -1.637
O -2.309 0.022 -0.331
H 2.192 0.713 1.680
SMILES: CC(=O)[C@H]1CC(=O)OC1=O

17
C6H6O5
C 0.451 0.792 0.599
O -0.754 0.114 0.915
C 2.364 0.501 -0.800
H 2.376 -0.029 1.270
O 1.537 1.436 -1.400
H 0.571 1.520 1.398
C -1.235 -0.680 -0.074
O -0.652 -0.825 -1.117
O 3.433 0.246 -1.244
H 1.442 -1.105 0.223
H -2.906 -1.901 -0.507
C -2.526 -1.317 0.322
H -2.366 -1.955 1.189
H -3.240 -0.546 0.603
O -0.541 2.246 -1.094
C 0.355 1.569 -0.713
C 1.692 -0.067 0.428
SMILES: CC(=O)O[C@H]1CC(=O)OC1=O

20
C7H10O3
H -1.131 2.137 -1.738
C 0.680 -0.501 -0.403
H 0.172 2.246 -0.562
H 2.407 0.141 0.779
H -1.936 -0.714 0.557
H -2.562 0.754 -0.180
H -1.337 0.867 1.074
O -0.100 -2.786 -0.742
H -0.975 -0.345 -1.710
C 1.050 -1.010 1.917
C -0.588 0.236 -0.871
C 1.326 0.039 0.868
C -1.662 0.283 0.211
H 0.934 0.994 1.208
C 0.326 -1.927 -0.038
O 1.238 -0.965 3.089
C -0.240 1.633 -1.365
O 0.523 -2.138 1.314
H 1.381 -0.540 -1.236
H 0.492 1.597 -2.172
SMILES: CC(C)[C@H]1CC(=O)OC1=O

17
C6H8O3
H -0.960 -1.200 1.398
C -0.180 0.749 -1.059
O 2.176 -0.661 1.274
C 1.735 0.431 0.547
O 2.487 1.274 0.178
C 0.235 0.347 0.349
H -2.141 1.483 -0.518
O 1.299 -2.533 2.148
C -0.089 -1.083 0.761
C -1.692 0.778 -1.218
C 1.144 -1.556 1.491
H -1.973 1.080 -2.225
H -2.131 -0.202 -1.032
H 0.247 1.727 -1.279
H -0.198 1.052 1.064
H -0.221 -1.730 -0.109
H 0.261 0.046 -1.770
SMILES: CC[C@H]1CC(=O)OC1=O

25
C11H10O4
H -1.163 0.582 2.474
O 0.267 -1.816 -2.978
H 1.935 -0.191 -2.020
C 0.951 1.105 2.731
O 0.466 3.226 1.822
C -1.072 -1.354 -1.001
H -2.061 -0.781 0.808
O -1.661 2.906 1.171
H 1.747 1.049 0.095
O 2.538 2.958 2.646
H -0.406 -3.081 -4.381
C 1.068 -0.313 -1.387
H -0.897 -3.517 -2.730
C -1.178 -0.649 0.197
H 0.752 1.064 3.802
C -0.328 0.988 1.908
C 0.949 0.376 -0.195
H -1.867 -2.022 -1.292
C -0.177 0.214 0.619
C -0.651 2.441 1.586
C -0.749 -2.692 -3.429
H -1.692 -2.161 -3.570
H 1.707 0.362 2.496
C 0.056 -1.184 -1.797
C 1.468 2.489 2.425
SMILES: COc1ccc([C@H]2CC(=O)OC2=O)cc1